Conformers (computed, isolated molecules, atoms numbered as in the SMILES, hydrogens last, machine-learned potential, ±0.4 kJ/mol)

C/C=C/c1ncc(C)cc1C:

conformer: shape; ΔE (kJ/mol)
1: C2-C3-C4-N5 -1°; 0.0
2: C2-C3-C4-N5 156°; 9.2

C/C=C/c1ncc(F)cc1C:

1: C2-C3-C4-N5 0°; 0.0
2: C2-C3-C4-N5 -152°; 9.2

C/C=C\c1ncc(F)cc1C:

1: C2-C3-C4-N5 31°; 0.0
2: C2-C3-C4-N5 0°; 1.2
3: C2-C3-C4-N5 -125°; 4.2

C/C=C/c1nccc(Cl)c1[N+](=O)[O-]:

conformer: shape | ΔE (kJ/mol)
1: C2-C3-C4-N5 1°; C8-C10-N11-O12 -91° | 0.0
2: C2-C3-C4-N5 150°; C8-C10-N11-O12 100° | 7.9

C/C=C\c1nccc(Cl)c1[N+](=O)[O-]:

1: C2-C3-C4-N5 24°; C8-C10-N11-O12 -91° | 0.0
2: C2-C3-C4-N5 -116°; C8-C10-N11-O12 72° | 4.6

C/C=C/c1nnn(C#N)n1:

conformer: shape; ΔE (kJ/mol)
1: C2-C3-C4-N5 1°; 0.0
2: C2-C3-C4-N5 -179°; 2.8